Tautomers, calculated (gas phase, 298.15 K, ±0.3 to 1 kcal/mol):

tautomer A: tautomer B | ΔH (A to B) (kcal/mol) | ΔG (A to B) (kcal/mol)
OC(=CCl)C1CO1: O=C(CCl)C1CO1 | -5.2 | -5.6
OC(CCl)=C1CO1: O=C(CCl)C1CO1 | -18.7 | -18.6
NC(O)C=Nc1cccc(Cl)c1: NC(=O)CNc1cccc(Cl)c1 | -21.9 | -21.8
N=C(O)CNc1cccc(Cl)c1: NC(=O)CNc1cccc(Cl)c1 | -12.2 | -12.3
NC(O)=CNc1cccc(Cl)c1: NC(=O)CNc1cccc(Cl)c1 | -20.3 | -20.2
CC1CCC(Sc2cccc(CCC(Cl)c3cc(F)n[nH]3)c2)C1: CC1CCC(Sc2cccc(CCC(Cl)c3cc(F)[nH]n3)c2)C1 | 1.2 | 1.5
COC(N=C(O)c1ccccc1)OC: COC(NC(=O)c1ccccc1)OC | -9.2 | -9.8
C=C(O)C(Oc1cc(C(=O)OC)c(C)c(C#CC(F)F)n1)C(F)F: COC(=O)c1cc(OC(C(C)=O)C(F)F)nc(C#CC(F)F)c1C | -12.1 | -13.0
COC(=O)c1cc(OC(=C(C)O)C(F)F)nc(C#CC(F)F)c1C: COC(=O)c1cc(OC(C(C)=O)C(F)F)nc(C#CC(F)F)c1C | -12.2 | -12.5
CSN1CC(Cc2ccccc2)C=C1O: CSN1CC(Cc2ccccc2)CC1=O | -21.8 | -22.6